# Calculated reaction energies (gas phase, 298.15 K, from a machine-learned potential, ±3 kJ/mol)

reaction,type,reaction enthalpy (kJ/mol),Gibbs energy of reaction (kJ/mol)
C1CNC2CCCC2C1 + chlorine (ClCl) ⇌ ClC12CCCNC1CCC2 + hydrogen chloride (Cl),chlorination of a saturated carbon,-145,-141
C1CNC2CCCC2C1 + chlorine (ClCl) ⇌ ClC1CCNC2CCCC12 + hydrogen chloride (Cl),chlorination of a saturated carbon,-135,-132
NCCC=NCC1CC1 + chlorine (ClCl) ⇌ NCCC=NCC1(Cl)CC1 + hydrogen chloride (Cl),chlorination of a saturated carbon,-125,-122
NCCC=NCC1CC1 + hydrogen ([H][H]) ⇌ CC(C)CN=CCCN,opening of the three-membered ring with hydrogen,-159,-126